Relaxed molecules, calculated positions (Å). Atoms in the order of the SMILES, hydrogens last

CC(=O)CCC[C@@H](Br)c1ccc(C)cc1

Bonds of each atom but hydrogen, with their lengths:
C1: C2 1.507, H16 1.089, H17 1.086, H18 1.092
C2: C1 1.507, O3 1.213, C4 1.513
O3: C2 1.213
C4: C2 1.513, C5 1.521, H19 1.095, H20 1.090
C5: C4 1.521, C6 1.531, H21 1.093, H22 1.092
C6: C5 1.531, C7 1.523, H23 1.089, H24 1.090
C7: C6 1.523, Br8 1.978, C9 1.499, H25 1.088
Br8: C7 1.978
C9: C7 1.499, C10 1.393, C15 1.396
C10: C9 1.393, C11 1.392, H26 1.083
C11: C10 1.392, C12 1.392, H27 1.082
C12: C11 1.392, C13 1.503, C14 1.397
C13: C12 1.503, H28 1.089, H29 1.088, H30 1.091
C14: C12 1.397, C15 1.388, H31 1.083
C15: C9 1.396, C14 1.388, H32 1.081

C7 [C@@H]: H25, Br8, C9 clockwise seen from C6

{"atoms": ["C", "C", "O", "C", "C", "C", "C", "Br", "C", "C", "C", "C", "C", "C", "C", "H", "H", "H", "H", "H", "H", "H", "H", "H", "H", "H", "H", "H", "H", "H", "H", "H"],
 "positions": [[1.806, 1.81, -0.855], [0.419, 1.744, -1.44], [0.223, 1.45, -2.6], [-0.712, 2.085, -0.494], [-2.101, 1.768, -1.027], [-2.406, 0.3, -1.339], [-2.339, -0.615, -0.123], [-3.298, -2.291, -0.554], [-0.966, -0.973, 0.359], [-0.638, -0.823, 1.704], [0.642, -1.12, 2.163], [1.622, -1.59, 1.293], [2.996, -1.944, 1.788], [1.284, -1.753, -0.053], [0.012, -1.448, -0.516], [1.967, 2.776, -0.378], [2.547, 1.649, -1.632], [1.904, 1.043, -0.084], [-0.632, 3.16, -0.3], [-0.514, 1.602, 0.463], [-2.837, 2.136, -0.308], [-2.253, 2.331, -1.95], [-1.736, -0.066, -2.115], [-3.417, 0.25, -1.742], [-2.923, -0.202, 0.697], [-1.388, -0.463, 2.397], [0.877, -0.987, 3.211], [3.755, -1.698, 1.047], [3.231, -1.413, 2.708], [3.069, -3.013, 1.992], [2.029, -2.119, -0.748], [-0.223, -1.588, -1.562]]}

CC#CNC(=O)NCF

Bonds of each atom but hydrogen, with their lengths:
C1: C2 1.460, H10 1.088, H11 1.087, H12 1.088
C2: C1 1.460, C3 1.206
C3: C2 1.206, N4 1.349
N4: C3 1.349, C5 1.387, H13 1.005
C5: N4 1.387, O6 1.210, N7 1.371
O6: C5 1.210
N7: C5 1.371, C8 1.412, H14 1.006
C8: N7 1.412, F9 1.390, H15 1.085, H16 1.085
F9: C8 1.390

{"atoms": ["C", "C", "C", "N", "C", "O", "N", "C", "F", "H", "H", "H", "H", "H", "H", "H"],
 "positions": [[-2.541, 2.158, 0.109], [-1.438, 1.357, 0.632], [-0.536, 0.698, 1.087], [0.482, -0.052, 1.558], [1.314, -0.848, 0.785], [2.187, -1.517, 1.29], [1.074, -0.769, -0.563], [1.688, -1.687, -1.442], [0.924, -2.84, -1.583], [-2.861, 1.776, -0.858], [-2.252, 3.199, -0.013], [-3.394, 2.113, 0.783], [0.671, -0.086, 2.544], [0.252, -0.274, -0.866], [2.649, -1.977, -1.03], [1.783, -1.251, -2.431]]}